Relaxed molecules, computed positions (Å). Atoms in the order of the SMILES, hydrogens last

# CC(=O)Cc1cccnc1N(C)C

atom x y z
C1 -1.958 -1.314 -1.141
C2 -1.187 -0.232 -1.850
O3 -1.736 0.632 -2.495
C4 0.334 -0.341 -1.833
C5 0.946 -0.542 -0.473
C6 1.943 -1.484 -0.280
C7 2.437 -1.735 0.998
C8 1.877 -1.039 2.051
N9 0.925 -0.110 1.899
C10 0.487 0.153 0.669
N11 -0.542 1.095 0.529
C12 -1.259 1.416 1.753
C13 -0.191 2.307 -0.203
H14 -3.011 -1.053 -1.117
H15 -1.583 -1.466 -0.131
H16 -1.830 -2.253 -1.684
H17 0.593 -1.203 -2.454
H18 0.720 0.542 -2.342
H19 2.315 -2.045 -1.129
H20 3.209 -2.470 1.169
H21 2.195 -1.223 3.069
H22 -1.569 0.502 2.250
H23 -2.139 1.995 1.478
H24 -0.651 1.996 2.453
H25 -1.104 2.812 -0.512
H26 0.400 2.985 0.424
H27 0.380 2.076 -1.094

# N/C=C(/O)CCO

atom x y z
N1 1.761 -0.860 -0.864
C2 1.362 0.466 -0.576
C3 0.438 0.792 0.333
O4 0.086 2.096 0.621
C5 -0.354 -0.194 1.124
C6 -1.678 -0.528 0.448
O7 -1.476 -1.076 -0.848
H8 2.247 -0.923 -1.743
H9 0.987 -1.508 -0.868
H10 1.921 1.243 -1.084
H11 0.598 2.688 0.065
H12 0.228 -1.107 1.248
H13 -0.545 0.224 2.114
H14 -2.212 -1.288 1.015
H15 -2.305 0.364 0.392
H16 -1.057 -0.390 -1.375

# COCOCOCc1ccc(C(F)(F)F)cc1

atom x y z
C1 1.015 -1.430 -5.270
O2 1.186 -0.476 -4.235
C3 0.094 -0.418 -3.376
O4 -0.065 -1.593 -2.610
C5 0.926 -1.737 -1.624
O6 0.788 -0.813 -0.584
C7 -0.398 -1.002 0.164
C8 -0.422 -0.040 1.317
C9 0.756 0.478 1.848
C10 0.714 1.343 2.934
C11 -0.508 1.692 3.495
C12 -0.555 2.587 4.696
F13 -0.567 1.882 5.838
F14 -1.652 3.353 4.707
F15 0.502 3.404 4.757
C16 -1.691 1.181 2.972
C17 -1.642 0.321 1.884
H18 1.866 -1.326 -5.936
H19 0.095 -1.234 -5.825
H20 0.982 -2.444 -4.873
H21 -0.840 -0.316 -3.932
H22 0.261 0.441 -2.728
H23 0.819 -2.758 -1.254
H24 1.917 -1.569 -2.041
H25 -1.277 -0.855 -0.468
H26 -0.430 -2.034 0.537
H27 1.700 0.212 1.399
H28 1.629 1.750 3.339
H29 -2.639 1.464 3.404
H30 -2.563 -0.066 1.469

# C#C[C@H]1COC(=O)[C@@H]1COC

atom x y z
C1 -1.777 1.206 2.699
C2 -1.110 1.173 1.696
C3 -0.282 1.132 0.500
C4 0.662 2.330 0.368
O5 1.738 1.874 -0.464
C6 1.825 0.523 -0.423
O7 2.681 -0.088 -0.988
C8 0.706 -0.035 0.443
C9 0.163 -1.331 -0.107
O10 -0.473 -1.052 -1.332
C11 -0.846 -2.233 -2.007
H12 -2.371 1.237 3.578
H13 -0.916 1.076 -0.387
H14 1.063 2.625 1.338
H15 0.207 3.188 -0.117
H16 1.128 -0.215 1.436
H17 0.995 -2.027 -0.260
H18 -0.546 -1.779 0.599
H19 -1.340 -1.936 -2.927
H20 0.032 -2.839 -2.245
H21 -1.536 -2.829 -1.402